Conformers, computed (gas phase, atoms numbered as in the SMILES, hydrogens last, ±0.1 kcal/mol)

CC(C)[C@H]1C[C@@H](C)C[C@H](N(C)C)C1:

conformer: shape | relative energy (kcal/mol)
1: C1-C2-C4-C5 166°; C8-C9-N10-C11 59°; C2 on C4 equatorial; C7 on C6 equatorial; N10 on C9 axial | 0.00
2: C1-C2-C4-C5 59°; C8-C9-N10-C11 72°; C2 on C4 equatorial; C7 on C6 equatorial; N10 on C9 axial | 4.64
3: C1-C2-C4-C5 57°; C8-C9-N10-C11 -79°; C2 on C4 equatorial; C7 on C6 equatorial; N10 on C9 axial | 4.71
4: C1-C2-C4-C5 168°; C8-C9-N10-C11 157°; C2 on C4 equatorial; C7 on C6 equatorial; N10 on C9 axial | 4.81
5: C1-C2-C4-C5 -57°; C8-C9-N10-C11 61° | 5.55

CC(C)[C@H]1C[C@@H](C)C[C@@H](N(C)C)C1:

1: C1-C2-C4-C5 168°; C8-C9-N10-C11 73°; C2 on C4 equatorial; C7 on C6 equatorial; N10 on C9 equatorial | 0.00
2: C1-C2-C4-C5 180°; C8-C9-N10-C11 54°; C2 on C4 equatorial; C7 on C6 equatorial; N10 on C9 equatorial | 0.04
3: C1-C2-C4-C5 179°; C8-C9-N10-C11 -161°; C2 on C4 equatorial; C7 on C6 equatorial; N10 on C9 equatorial | 0.06
4: C1-C2-C4-C5 159°; C8-C9-N10-C11 -64° | 7.74
5: C1-C2-C4-C5 -68°; C8-C9-N10-C11 -66° | 7.79

CC(C)[C@H]1C[C@@H](C)c2ccnnc21:

conformer: shape; relative energy (kcal/mol)
1: C1-C2-C4-C5 65°; 0.00
2: C1-C2-C4-C5 164°; 0.65

C[C@H]1C[C@H]([C@H](CSc2ccncn2)Sc2nnno2)N1:

conformer: shape | relative energy (kcal/mol)
1: C3-C4-C5-C6 -169°; C4-C5-C6-S7 -75°; C5-C6-S7-C8 94°; C6-S7-C8-C9 -177°; C4-C5-S14-C15 -100° | 0.00
2: C3-C4-C5-C6 -164°; C4-C5-C6-S7 -178°; C5-C6-S7-C8 -72°; C6-S7-C8-C9 170°; C4-C5-S14-C15 -140° | 1.11
3: C3-C4-C5-C6 -168°; C4-C5-C6-S7 170°; C5-C6-S7-C8 -71°; C6-S7-C8-C9 172°; C4-C5-S14-C15 -144° | 1.75
4: C3-C4-C5-C6 -166°; C4-C5-C6-S7 -81°; C5-C6-S7-C8 84°; C6-S7-C8-C9 -167°; C4-C5-S14-C15 54° | 1.84
5: C3-C4-C5-C6 -54°; C4-C5-C6-S7 179°; C5-C6-S7-C8 -72°; C6-S7-C8-C9 174°; C4-C5-S14-C15 -144° | 2.02

C[C@H]1C[C@H]([C@@H](CSc2ccncn2)Sc2nnno2)N1:

1: C3-C4-C5-C6 -180°; C4-C5-C6-S7 179°; C5-C6-S7-C8 72°; C6-S7-C8-C9 -173°; C4-C5-S14-C15 146° | 0.00
2: C3-C4-C5-C6 71°; C4-C5-C6-S7 67°; C5-C6-S7-C8 -103°; C6-S7-C8-C9 180°; C4-C5-S14-C15 157° | 0.95
3: C3-C4-C5-C6 76°; C4-C5-C6-S7 72°; C5-C6-S7-C8 -96°; C6-S7-C8-C9 176°; C4-C5-S14-C15 101° | 1.48
4: C3-C4-C5-C6 76°; C4-C5-C6-S7 -173°; C5-C6-S7-C8 -95°; C6-S7-C8-C9 178°; C4-C5-S14-C15 80° | 2.40
5: C3-C4-C5-C6 -162°; C4-C5-C6-S7 -59°; C5-C6-S7-C8 -178°; C6-S7-C8-C9 179°; C4-C5-S14-C15 98° | 2.49

C[C@H]1C[C@@H]([C@H](CSc2ccncn2)Sc2nnno2)N1:

1: C3-C4-C5-C6 178°; C4-C5-C6-S7 179°; C5-C6-S7-C8 -71°; C6-S7-C8-C9 172°; C4-C5-S14-C15 -140° | 0.00
2: C3-C4-C5-C6 -66°; C4-C5-C6-S7 171°; C5-C6-S7-C8 -75°; C6-S7-C8-C9 179°; C4-C5-S14-C15 68° | 0.90
3: C3-C4-C5-C6 -62°; C4-C5-C6-S7 -59°; C5-C6-S7-C8 -101°; C6-S7-C8-C9 -179°; C4-C5-S14-C15 -165° | 1.17
4: C3-C4-C5-C6 -180°; C4-C5-C6-S7 69°; C5-C6-S7-C8 77°; C6-S7-C8-C9 -178°; C4-C5-S14-C15 -150° | 2.07